Proton affinities of C=CCN=CCSC (computed, gas phase, 298.15 K, machine-learned potential, ±1.9 kJ/mol):

ion formed: atom | proton affinity (kJ/mol)
C=CC[NH+]=CCSC: N | 944
C=CCN=CC[SH+]C: S | 854